# Computed reaction energies (gas phase, 298.15 K, from a machine-learned potential, ±0.7 kcal/mol)

| reaction | type | ΔH (kcal/mol) | ΔG (kcal/mol) |
| --- | --- | --- | --- |
| CC(=O)OC1CNC(=O)C1 + methane (C) → ethane (CC) + O=COC1CNC(=O)C1 | exchange of groups with methane | 10.3 | 10.1 |
| CC(=O)OC1CNC(=O)C1 + chlorine (ClCl) → O=C1CC(OC(=O)CCl)CN1 + hydrogen chloride (Cl) | chlorination of a saturated carbon | -22.4 | -21.4 |
| CC(=O)ON1CC(Br)CC1=O → CC(=O)ON1C=CCC1=O + hydrogen bromide (Br) | loss of hydrogen bromide | 16.0 | 5.0 |
| CC(=O)ON1CC(Br)CC1=O + chlorine (ClCl) → CC(=O)ON1CC(Cl)(Br)CC1=O + hydrogen chloride (Cl) | chlorination of a saturated carbon | -23.5 | -23.2 |
| CC(=O)ON1CC(C#N)CC1=O + chlorine (ClCl) → N#CC1CC(=O)N(OC(=O)CCl)C1 + hydrogen chloride (Cl) | chlorination of a saturated carbon | -22.6 | -21.3 |
| CC(=O)ON1CC(C#N)CC1=O + water (O) → CC(=O)ON1CC(C(N)=O)CC1=O | addition of water to the C≡N bond | -22.0 | -10.4 |